**Calculated electron affinities of radicals (gas phase, 298.15 K, ±1.8 kJ/mol)**

| radical | anion | electron affinity (kJ/mol) |
| --- | --- | --- |
| COC(=O)[C](C)F | COC(=O)[C-](C)F | 132 |
| O=C[CH]C(=O)C=O | O=C[CH-]C(=O)C=O | 325 |